# Electron affinities of radicals, calculated (isolated molecules, 298.15 K, from a machine-learned potential, ±2 kJ/mol)

radical	anion	electron affinity (kJ/mol)
[CH2]C(=O)Oc1cc(N(C)C)[nH]n1	[CH2-]C(=O)Oc1cc(N(C)C)[nH]n1	196
CC(=O)OC1=N[N]C(N(C)C)=C1	CC(=O)Oc1cc(N(C)C)[n-]n1	235